## Vibrations, calculated (gas phase, harmonic)

### C=C[C@@H](O/C=C\Oc1ccccc1)OC(C)=O, C13H14O4

Vibrational wavenumbers, cm⁻¹: 33, 43, 58, 68, 82, 93, 101, 127, 150, 186, 195, 240, 278, 317, 355, 398, 412, 419, 460, 497, 520, 550, 606, 615, 621, 630, 702, 711, 763, 770, 798, 840, 882, 906, 914, 932, 937, 964, 981, 989, 1000, 1006, 1008, 1018, 1038, 1046, 1072, 1096, 1103, 1171, 1183, 1191, 1209, 1249, 1283, 1311, 1328, 1347, 1357, 1369, 1373, 1411, 1421, 1474, 1479, 1484, 1492, 1530, 1638, 1649, 1703, 1737, 1795, 3061, 3138, 3139, 3154, 3178, 3181, 3182, 3185, 3194, 3207, 3214, 3216, 3227, 3249
Zero-point energy: 647.4 kJ/mol
Entropy at 298.15 K (vibrations below 60 cm^-1 counted as 60): 543.4 J/(mol K)
Rotational constants (GHz): 0.849, 0.356, 0.295

### C=C[C@@H](O/C=C/Oc1ccccc1)[Si](C)(C)C, C14H20O2Si

Vibrational wavenumbers, cm⁻¹: 23, 32, 36, 49, 68, 95, 97, 138, 148, 153, 163, 165, 186, 204, 210, 220, 230, 268, 284, 304, 348, 378, 421, 433, 514, 559, 589, 612, 624, 644, 672, 682, 704, 704, 706, 737, 766, 768, 798, 824, 839, 847, 867, 869, 879, 909, 927, 933, 936, 981, 986, 998, 1016, 1020, 1044, 1099, 1102, 1151, 1171, 1186, 1193, 1221, 1270, 1287, 1288, 1295, 1315, 1319, 1332, 1334, 1348, 1356, 1446, 1456, 1461, 1462, 1467, 1471, 1479, 1491, 1529, 1638, 1649, 1681, 1721, 2982, 3027, 3029, 3031, 3108, 3111, 3113, 3114, 3119, 3122, 3143, 3155, 3182, 3189, 3195, 3201, 3206, 3212, 3212, 3244
Zero-point energy: 798.6 kJ/mol
Entropy at 298.15 K (vibrations below 60 cm^-1 counted as 60): 607.9 J/(mol K)
Rotational constants (GHz): 1.107, 0.164, 0.154

### C=C[C@@H](O/C=C/P(C)C)[C@@H]1CO1, C9H15O2P

Vibrational wavenumbers, cm⁻¹: 32, 45, 72, 85, 104, 107, 173, 192, 201, 220, 234, 257, 286, 292, 336, 372, 404, 490, 580, 634, 671, 693, 722, 796, 832, 845, 851, 883, 889, 922, 940, 953, 968, 977, 990, 1015, 1032, 1036, 1108, 1152, 1166, 1182, 1204, 1257, 1286, 1314, 1319, 1328, 1331, 1368, 1387, 1446, 1450, 1466, 1467, 1476, 1481, 1531, 1653, 1698, 3008, 3022, 3024, 3110, 3110, 3125, 3127, 3129, 3132, 3144, 3153, 3164, 3193, 3232, 3252
Zero-point energy: 587.0 kJ/mol
Entropy at 298.15 K (vibrations below 60 cm^-1 counted as 60): 503.3 J/(mol K)
Rotational constants (GHz): 1.532, 0.372, 0.331

### C=C[C@@H](O/C=C\P(C)C)[C@H]1CO1, C9H15O2P

Vibrational wavenumbers, cm⁻¹: 17, 31, 64, 75, 88, 99, 170, 189, 198, 210, 226, 234, 268, 316, 348, 374, 466, 499, 576, 624, 652, 693, 706, 728, 764, 830, 859, 871, 896, 923, 928, 956, 963, 969, 989, 1009, 1020, 1096, 1103, 1151, 1158, 1175, 1191, 1247, 1278, 1289, 1310, 1323, 1326, 1358, 1396, 1448, 1452, 1465, 1470, 1477, 1484, 1533, 1663, 1696, 3001, 3027, 3029, 3113, 3115, 3116, 3127, 3134, 3146, 3156, 3169, 3170, 3192, 3210, 3256
Zero-point energy: 585.4 kJ/mol
Entropy at 298.15 K (vibrations below 60 cm^-1 counted as 60): 508.3 J/(mol K)
Rotational constants (GHz): 1.391, 0.419, 0.359